**Conformers (computed, isolated molecules, atoms numbered as in the SMILES, hydrogens last, ±0.4 kJ/mol)**

**CC(C)CNC(=O)[C@H](N)B(O)O**

{"conformer": "1", "shape": "C1-C2-C4-N5 -62°; C2-C4-N5-C6 -84°; C4-N5-C6-O7 0°; N5-C6-C8-N9 171°; C6-C8-N9-H24 7°; hydrogen bond N5-H···O11 2.17 Å; hydrogen bond N9-H···O7 2.08 Å; hydrogen bond O12-H···N9 2.06 Å", "delta_e_kj_per_mol": 0.00}
{"conformer": "2", "shape": "C1-C2-C4-N5 -63°; C2-C4-N5-C6 101°; C4-N5-C6-O7 3°; N5-C6-C8-N9 -124°; C6-C8-N9-H24 61°; hydrogen bond O12-H···O7 1.98 Å", "delta_e_kj_per_mol": 17.84}
{"conformer": "3", "shape": "C1-C2-C4-N5 176°; C2-C4-N5-C6 102°; C4-N5-C6-O7 2°; N5-C6-C8-N9 -127°; C6-C8-N9-H24 -44°; hydrogen bond O12-H···O7 2.00 Å", "delta_e_kj_per_mol": 30.65}
{"conformer": "4", "shape": "C1-C2-C4-N5 61°; C2-C4-N5-C6 -101°; C4-N5-C6-O7 -4°; N5-C6-C8-N9 179°; C6-C8-N9-H24 23°; hydrogen bond N5-H···O11 2.24 Å", "delta_e_kj_per_mol": 32.46}
{"conformer": "5", "shape": "C1-C2-C4-N5 -173°; C2-C4-N5-C6 79°; C4-N5-C6-O7 7°; N5-C6-C8-N9 87°; C6-C8-N9-H24 -67°; hydrogen bond N5-H···O12 2.20 Å", "delta_e_kj_per_mol": 46.81}

**CC(C)CNC(=O)[C@H](N)C(N)=O**

{"conformer": "1", "shape": "C1-C2-C4-N5 175°; C2-C4-N5-C6 -85°; C4-N5-C6-O7 -2°; N5-C6-C8-N9 4°; C6-C8-N9-H24 111°; hydrogen bond N5-H···N9 2.11 Å; hydrogen bond N9-H···O12 2.06 Å; hydrogen bond N11-H···O7 1.99 Å", "delta_e_kj_per_mol": 0.00}
{"conformer": "2", "shape": "C1-C2-C4-N5 62°; C2-C4-N5-C6 -102°; C4-N5-C6-O7 -2°; N5-C6-C8-N9 5°; C6-C8-N9-H24 111°; hydrogen bond N5-H···N9 2.09 Å; hydrogen bond N9-H···O12 2.06 Å; hydrogen bond N11-H···O7 1.99 Å", "delta_e_kj_per_mol": 0.33}
{"conformer": "3", "shape": "C1-C2-C4-N5 -176°; C2-C4-N5-C6 83°; C4-N5-C6-O7 1°; N5-C6-C8-N9 6°; C6-C8-N9-H24 115°; hydrogen bond N5-H···N9 2.11 Å; hydrogen bond N9-H···O12 2.06 Å; hydrogen bond N11-H···O7 2.00 Å", "delta_e_kj_per_mol": 0.49}

**CC(C)CNC(=O)[C@H](N)C1CC1**

{"conformer": "1", "shape": "C1-C2-C4-N5 61°; C2-C4-N5-C6 84°; C4-N5-C6-O7 2°; N5-C6-C8-N9 26°; C6-C8-N9-H24 78°", "delta_e_kj_per_mol": 0.00}
{"conformer": "2", "shape": "C1-C2-C4-N5 -62°; C2-C4-N5-C6 101°; C4-N5-C6-O7 -1°; N5-C6-C8-N9 24°; C6-C8-N9-H24 77°", "delta_e_kj_per_mol": 1.10}
{"conformer": "3", "shape": "C1-C2-C4-N5 -63°; C2-C4-N5-C6 -85°; C4-N5-C6-O7 -1°; N5-C6-C8-N9 -23°; C6-C8-N9-H24 166°", "delta_e_kj_per_mol": 5.74}
{"conformer": "4", "shape": "C1-C2-C4-N5 -62°; C2-C4-N5-C6 -83°; C4-N5-C6-O7 -3°; N5-C6-C8-N9 144°; C6-C8-N9-H24 159°", "delta_e_kj_per_mol": 6.40}
{"conformer": "5", "shape": "C1-C2-C4-N5 62°; C2-C4-N5-C6 83°; C4-N5-C6-O7 3°; N5-C6-C8-N9 167°; C6-C8-N9-H24 -83°", "delta_e_kj_per_mol": 7.86}